One bond to hydrogen stretched or pressed: computed positions (Å) and forces (eV/Å, ±0.009); atoms in the order of the SMILES, hydrogens last

| molecule | bond | relaxed length (Å) | length (Å) | force on H, away from its neighbour (eV/Å) | energy above the relaxed shape (eV) |
| --- | --- | --- | --- | --- | --- |
| CC(C)c1ccc(C(F)(F)F)s1 | C1–H14 | 1.090 | 1.004 | 3.642 | 0.144 |
| N[C@H](C=O)/C=C/c1ccco1 | C10–H20 | 1.075 | 0.945 | 6.974 | 0.397 |

## CC(C)c1ccc(C(F)(F)F)s1

| atom | x (Å) | y (Å) | z (Å) | Fx (eV/Å) | Fy (eV/Å) | Fz (eV/Å) |
| --- | --- | --- | --- | --- | --- | --- |
| C1 | 1.964 | 1.444 | 1.027 | -1.108 | -2.343 | -2.223 |
| C2 | 0.436 | 1.407 | 1.022 | -0.017 | -0.063 | -0.061 |
| C3 | -0.105 | 1.083 | 2.413 | 0.011 | -0.018 | -0.004 |
| C4 | -0.090 | 0.455 | -0.013 | -0.005 | 0.004 | 0.031 |
| C5 | -0.855 | 0.743 | -1.108 | -0.018 | -0.002 | -0.012 |
| C6 | -1.176 | -0.402 | -1.885 | -0.003 | -0.021 | -0.016 |
| C7 | -0.643 | -1.541 | -1.359 | -0.020 | 0.033 | -0.004 |
| C8 | -0.775 | -2.918 | -1.904 | 0.008 | -0.024 | -0.002 |
| F9 | -1.380 | -3.748 | -1.043 | 0.006 | 0.007 | -0.004 |
| F10 | 0.414 | -3.467 | -2.186 | -0.009 | 0.004 | 0.005 |
| F11 | -1.493 | -2.918 | -3.030 | -0.002 | -0.001 | 0.000 |
| S12 | 0.246 | -1.234 | 0.078 | 0.007 | 0.000 | -0.009 |
| H13 | 2.355 | 1.684 | 0.040 | -0.024 | -0.055 | -0.041 |
| H14 | 2.294 | 2.132 | 1.679 | 1.179 | 2.503 | 2.368 |
| H15 | 2.369 | 0.477 | 1.325 | -0.019 | -0.060 | -0.052 |
| H16 | 0.068 | 2.393 | 0.728 | 0.001 | 0.013 | 0.002 |
| H17 | 0.247 | 0.104 | 2.742 | -0.003 | 0.011 | -0.001 |
| H18 | -1.194 | 1.067 | 2.417 | 0.000 | 0.005 | 0.005 |
| H19 | 0.235 | 1.824 | 3.135 | 0.000 | 0.002 | 0.005 |
| H20 | -1.176 | 1.746 | -1.346 | 0.001 | 0.002 | -0.005 |
| H21 | -1.769 | -0.391 | -2.786 | 0.015 | 0.002 | 0.016 |

## N[C@H](C=O)/C=C/c1ccco1

| atom | x (Å) | y (Å) | z (Å) | Fx (eV/Å) | Fy (eV/Å) | Fz (eV/Å) |
| --- | --- | --- | --- | --- | --- | --- |
| N1 | 2.527 | 1.158 | 0.766 | -0.002 | -0.002 | -0.011 |
| C2 | 1.459 | 1.796 | 0.032 | -0.014 | -0.011 | -0.003 |
| C3 | 0.893 | 2.945 | 0.843 | -0.011 | 0.030 | 0.024 |
| O4 | 1.412 | 3.374 | 1.843 | -0.006 | -0.013 | -0.027 |
| C5 | 0.333 | 0.861 | -0.330 | 0.023 | 0.003 | 0.000 |
| C6 | 0.251 | -0.398 | 0.111 | 0.000 | 0.005 | 0.004 |
| C7 | -0.818 | -1.309 | -0.215 | -0.009 | 0.021 | -0.011 |
| C8 | -1.050 | -2.602 | 0.151 | 0.003 | -0.040 | 0.022 |
| C9 | -2.274 | -2.989 | -0.476 | 0.060 | 0.107 | -0.001 |
| C10 | -2.692 | -1.906 | -1.175 | 5.395 | -1.321 | 3.975 |
| O11 | -1.821 | -0.873 | -1.030 | 0.102 | 0.018 | 0.059 |
| H12 | 3.257 | 0.837 | 0.149 | 0.005 | -0.002 | 0.005 |
| H13 | 2.920 | 1.817 | 1.426 | 0.004 | 0.004 | 0.007 |
| H14 | 1.797 | 2.273 | -0.902 | 0.001 | -0.002 | 0.000 |
| H15 | -0.040 | 3.384 | 0.450 | 0.011 | -0.013 | 0.003 |
| H16 | -0.438 | 1.259 | -0.979 | -0.006 | -0.001 | 0.001 |
| H17 | 1.028 | -0.780 | 0.760 | -0.001 | 0.000 | -0.005 |
| H18 | -0.422 | -3.194 | 0.792 | 0.001 | 0.007 | -0.006 |
| H19 | -2.774 | -3.938 | -0.415 | -0.006 | -0.023 | 0.002 |
| H20 | -3.444 | -1.739 | -1.723 | -5.550 | 1.231 | -4.039 |